Computed conformers (isolated molecules, atoms numbered as in the SMILES, hydrogens last, ±0.4 kJ/mol)

CC(=O)N/C=C\C=N:

conformer	shape	ΔE (kJ/mol)
1	C1-C2-N4-C5 -179°; C2-N4-C5-C6 -180°; C5-C6-C7-N8 0°; hydrogen bond N4-H···N8 1.94 Å	0.00
2	C1-C2-N4-C5 1°; C2-N4-C5-C6 179°; C5-C6-C7-N8 0°; hydrogen bond N4-H···N8 1.96 Å	12.31
3	C1-C2-N4-C5 178°; C2-N4-C5-C6 -179°; C5-C6-C7-N8 -180°	30.23

NS(=O)(=O)[C@]1(Cc2cnc(OC3CCCCC3)nc2)CCCOC1:

conformer	shape	ΔE (kJ/mol)
1	H25-N1-S2-O3 86°; N1-S2-C5-C6 176°; S2-C5-C6-C7 176°; C5-C6-C7-C8 -92°; N9-C10-O11-C12 -5°; S2 on C5 axial; C6 on C5 equatorial; O11 on C12 axial	0.00
2	H25-N1-S2-O3 -12°; N1-S2-C5-C6 -78°; S2-C5-C6-C7 58°; C5-C6-C7-C8 85°; N9-C10-O11-C12 -2°	2.82
3	H25-N1-S2-O3 131°; N1-S2-C5-C6 57°; S2-C5-C6-C7 178°; C5-C6-C7-C8 -92°; N9-C10-O11-C12 -178°; S2 on C5 axial; C6 on C5 equatorial; O11 on C12 axial	5.59
4	H25-N1-S2-O3 -9°; N1-S2-C5-C6 -168°; S2-C5-C6-C7 -63°; C5-C6-C7-C8 91°; N9-C10-O11-C12 -4°	13.63
5	H25-N1-S2-O3 2°; N1-S2-C5-C6 51°; S2-C5-C6-C7 61°; C5-C6-C7-C8 86°; N9-C10-O11-C12 -2°	14.53